**Isomers (calculated, gas phase, 298.15 K)**

C12H10N6O3 (±0.04 eV)

| isomer | relative enthalpy (eV) |
| --- | --- |
| O=C(Nc1ccccc1)c1nn[nH]c1[C@@H](O)c1conn1 | 0.000 |
| ONc1cnc2cnc(O)nc2c1OCc1ccnnc1 | 0.785 |

C7H12O3 (±0.009 eV)

| isomer | relative enthalpy (eV) |
| --- | --- |
| CC(=O)OC/C=C/CCO | 0.000 |
| CC(=O)OC/C=C\CCO | 0.071 |

C7H9N5O2 (±0.03 eV)

| isomer | relative enthalpy (eV) |
| --- | --- |
| CC(=O)c1ncnnc1NC(=O)CN | 0.000 |
| CC(=O)N[C@@H](O)Cc1cn(C#N)nn1 | 0.522 |
| CC(C)N(c1cocn1)c1nnno1 | 1.745 |

C11H20BF2N3O3 (±0.013 eV)

| isomer | relative enthalpy (eV) |
| --- | --- |
| C#COB(O)[C@@H]1[C@@H](C)[C@]1(C(F)F)[C@H](CCN)N(O)CN | 0.000 |
| C#COB(O)[C@@H]1[C@H](C)[C@@]1(C(F)F)[C@@H](CCN)N(O)CN | 0.011 |
| C#COB(O)[C@@H]1[C@@H](C)[C@]1(C(F)F)[C@@H](CCN)N(O)CN | 0.030 |
| C#COB(O)[C@@H]1[C@@H](C)[C@@]1(C(F)F)[C@H](CCN)N(O)CN | 0.054 |